Geometry and vibrations, calculated (gas phase, Å, at the energy minimum):

**C=C[C@H](O/C=C\B(O)O)[S@](C)=O, C6H11BO4S**

Harmonic vibrations (cm^-1): 20, 44, 51, 80, 96, 108, 172, 183, 220, 252, 283, 306, 322, 328, 377, 424, 442, 475, 563, 609, 650, 684, 696, 708, 781, 792, 818, 946, 957, 958, 964, 976, 1008, 1019, 1036, 1092, 1100, 1145, 1181, 1219, 1238, 1314, 1328, 1334, 1358, 1423, 1454, 1460, 1468, 1471, 1675, 1694, 3037, 3046, 3149, 3151, 3166, 3171, 3185, 3207, 3246, 3829, 3859
Zero-point energy: 463 kJ/mol
Entropy at 298.15 K (vibrations below 60 cm^-1 counted as 60): 497.7 J/(mol K)
Rotational constants (GHz): 1.425, 0.416, 0.351

23
C=C[C@H](O/C=C\B(O)O)[S@](C)=O
C -2.645 -0.416 1.457
C -1.895 -0.179 0.383
C -0.471 -0.591 0.276
O 0.285 0.529 -0.123
C 1.636 0.510 0.161
C 2.402 1.568 -0.112
B 1.908 2.894 -0.758
O 2.820 3.887 -0.964
O 0.611 3.115 -1.124
S -0.222 -1.897 -1.012
C -1.179 -3.172 -0.184
O 1.200 -2.295 -0.889
H -2.240 -0.920 2.325
H -3.679 -0.108 1.497
H -2.304 0.339 -0.477
H -0.085 -1.017 1.206
H 1.990 -0.417 0.590
H 3.445 1.455 0.150
H 2.408 4.656 -1.362
H 0.066 2.350 -0.924
H -2.235 -2.914 -0.197
H -0.812 -3.295 0.834
H -1.004 -4.082 -0.752

**O=[N+]([O-])CS[C@]1(O)O[C@H](C(F)(F)F)C[C@]1(OC(F)(F)F)C(F)F, C8H7F8NO5S**

Harmonic vibrations (cm^-1): 16, 36, 44, 54, 59, 75, 78, 88, 102, 116, 145, 168, 183, 219, 232, 245, 257, 272, 292, 296, 331, 363, 398, 420, 431, 448, 464, 478, 518, 544, 551, 570, 576, 592, 625, 640, 670, 689, 695, 711, 721, 788, 829, 849, 890, 907, 913, 926, 974, 1040, 1062, 1086, 1112, 1141, 1155, 1161, 1174, 1194, 1208, 1220, 1229, 1243, 1264, 1295, 1303, 1317, 1330, 1352, 1356, 1380, 1392, 1410, 1432, 1438, 1452, 1499, 1619, 3088, 3114, 3120, 3130, 3188, 3197, 3712
Zero-point energy: 478 kJ/mol
Entropy at 298.15 K (vibrations below 60 cm^-1 counted as 60): 641.8 J/(mol K)
Rotational constants (GHz): 0.293, 0.202, 0.157

30
O=[N+]([O-])CS[C@]1(O)O[C@H](C(F)(F)F)C[C@]1(OC(F)(F)F)C(F)F
O 0.227 2.569 2.638
N 0.172 1.700 3.496
O -0.208 1.866 4.638
C 0.551 0.278 3.139
S 1.659 0.134 1.762
C 0.516 0.466 0.366
O 0.635 1.760 -0.089
O -0.793 0.172 0.773
C -1.568 0.152 -0.422
C -2.814 -0.663 -0.152
F -2.550 -1.927 0.160
F -3.521 -0.135 0.847
F -3.581 -0.661 -1.248
C -0.666 -0.422 -1.523
C 0.729 -0.453 -0.869
O 1.863 0.011 -1.598
C 1.778 0.418 -2.878
F 3.006 0.656 -3.292
F 1.063 1.533 -3.024
F 1.233 -0.503 -3.674
C 1.129 -1.884 -0.499
F 0.226 -2.434 0.337
F 1.139 -2.628 -1.630
H 1.040 -0.125 4.019
H -0.391 -0.230 2.959
H 0.566 2.331 0.690
H -1.895 1.163 -0.666
H -0.695 0.213 -2.398
H -0.966 -1.425 -1.815
H 2.117 -1.929 -0.047

**O=[N+]([O-])CS[C@]1(O)O[C@H](C(F)(F)F)C[C@@]1(OC(F)(F)F)C(F)F, C8H7F8NO5S**

Harmonic vibrations (cm^-1): 30, 36, 48, 50, 60, 61, 84, 106, 119, 142, 148, 159, 184, 195, 240, 246, 256, 267, 290, 301, 326, 355, 366, 417, 435, 452, 461, 507, 524, 556, 565, 571, 582, 595, 622, 638, 660, 691, 705, 721, 736, 765, 825, 839, 868, 905, 912, 915, 958, 1017, 1020, 1125, 1130, 1135, 1150, 1162, 1192, 1201, 1223, 1230, 1235, 1237, 1261, 1282, 1294, 1318, 1329, 1334, 1362, 1384, 1398, 1431, 1441, 1444, 1455, 1500, 1617, 3097, 3097, 3102, 3155, 3167, 3185, 3632
Zero-point energy: 478 kJ/mol
Entropy at 298.15 K (vibrations below 60 cm^-1 counted as 60): 639.3 J/(mol K)
Rotational constants (GHz): 0.284, 0.219, 0.157

30
O=[N+]([O-])CS[C@]1(O)O[C@H](C(F)(F)F)C[C@@]1(OC(F)(F)F)C(F)F
O 1.502 4.654 -0.705
N 0.826 3.666 -0.505
O -0.392 3.667 -0.365
C 1.558 2.353 -0.370
S 0.829 1.017 -1.286
C -0.430 0.446 -0.038
O -1.585 1.169 -0.084
O 0.125 0.505 1.258
C 0.596 -0.766 1.686
C 2.052 -0.643 2.093
F 2.495 -1.821 2.539
F 2.202 0.253 3.068
F 2.837 -0.266 1.080
C 0.377 -1.740 0.535
C -0.704 -1.061 -0.296
O -0.482 -1.464 -1.647
C -1.397 -1.249 -2.626
F -1.883 -0.013 -2.618
F -0.786 -1.464 -3.774
F -2.434 -2.079 -2.543
C -2.107 -1.450 0.191
F -2.198 -1.153 1.509
F -2.253 -2.788 0.076
H 1.569 2.131 0.695
H 2.560 2.538 -0.741
H -1.352 2.109 -0.156
H 0.043 -1.051 2.580
H 1.266 -1.823 -0.086
H 0.079 -2.728 0.870
H -2.913 -0.949 -0.338

**CC(=O)C(F)F, C3H4F2O**

Harmonic vibrations (cm^-1): 32, 112, 227, 245, 417, 523, 604, 620, 813, 1030, 1042, 1109, 1142, 1282, 1381, 1382, 1404, 1477, 1480, 1798, 3056, 3130, 3136, 3176
Zero-point energy: 183 kJ/mol
Entropy at 298.15 K (vibrations below 60 cm^-1 counted as 60): 336.6 J/(mol K)
Rotational constants (GHz): 5.094, 2.722, 2.645

10
CC(=O)C(F)F
C -0.230 -0.432 1.203
C 0.310 0.557 0.217
O 0.879 1.581 0.507
C 0.114 0.224 -1.263
F -1.211 0.096 -1.521
F 0.697 -0.969 -1.535
H -0.053 -0.072 2.211
H 0.254 -1.397 1.055
H -1.296 -0.576 1.032
H 0.537 0.990 -1.907

**CC(=O)N/C=[O+]\[O-], C3H5NO3**

Harmonic vibrations (cm^-1): 79, 114, 133, 160, 319, 408, 510, 589, 636, 692, 776, 835, 925, 939, 999, 1066, 1168, 1283, 1314, 1386, 1427, 1479, 1489, 1650, 1806, 3057, 3130, 3184, 3251, 3318
Zero-point energy: 228 kJ/mol
Entropy at 298.15 K (vibrations below 60 cm^-1 counted as 60): 356.0 J/(mol K)
Rotational constants (GHz): 6.467, 1.559, 1.266

12
CC(=O)N/C=[O+]\[O-]
C 0.707 -1.220 1.303
C -0.288 -0.185 0.876
O -1.197 0.230 1.548
N -0.086 0.288 -0.431
C -0.862 1.199 -1.002
O -0.599 1.564 -2.185
O 0.536 0.900 -2.714
H 0.552 -1.452 2.351
H 1.721 -0.859 1.143
H 0.574 -2.120 0.704
H 0.652 0.013 -1.094
H -1.708 1.642 -0.500

**O=C1CC[C@H](C(F)(F)F)O1, C5H5F3O2**

Harmonic vibrations (cm^-1): 64, 87, 140, 216, 258, 347, 390, 500, 535, 539, 581, 638, 690, 776, 806, 846, 881, 975, 1039, 1050, 1125, 1154, 1172, 1203, 1234, 1244, 1313, 1323, 1338, 1368, 1438, 1475, 1511, 1873, 3092, 3093, 3118, 3147, 3158
Zero-point energy: 274 kJ/mol
Entropy at 298.15 K (vibrations below 60 cm^-1 counted as 60): 382.6 J/(mol K)
Rotational constants (GHz): 2.569, 1.019, 0.902

15
O=C1CC[C@H](C(F)(F)F)O1
O -1.683 -0.917 -2.207
C -1.018 -0.681 -1.249
C -1.453 -0.485 0.186
C -0.156 -0.563 0.980
C 0.904 -0.221 -0.072
C 1.274 1.252 -0.068
F 0.194 2.029 -0.204
F 1.859 1.569 1.093
F 2.118 1.553 -1.047
O 0.345 -0.546 -1.335
H -2.188 -1.238 0.451
H -1.926 0.493 0.256
H 0.017 -1.574 1.339
H -0.117 0.113 1.830
H 1.829 -0.782 0.047